Conformers, computed (gas phase, atoms numbered as in the SMILES, hydrogens last, ±0.4 kJ/mol)

C=C/C=C(/C(=O)CC=C)[S@](C)=O:

conformer: shape, relative energy (kJ/mol)
1: C1-C2-C3-C4 -178°; C3-C4-C5-O6 -171°; C4-C5-C7-C8 72°; C5-C7-C8-C9 108°; C3-C4-S10-C11 106°, 0.00
2: C1-C2-C3-C4 177°; C3-C4-C5-O6 28°; C4-C5-C7-C8 -110°; C5-C7-C8-C9 122°; C3-C4-S10-C11 -111°, 6.38
3: C1-C2-C3-C4 -176°; C3-C4-C5-O6 -19°; C4-C5-C7-C8 91°; C5-C7-C8-C9 -123°; C3-C4-S10-C11 86°, 6.56
4: C1-C2-C3-C4 178°; C3-C4-C5-O6 29°; C4-C5-C7-C8 175°; C5-C7-C8-C9 -129°; C3-C4-S10-C11 -113°, 8.70

COc1c[nH]cc1[C@H](COc1ccccc1)Nc1ccncc1:

1: C1-O2-C3-C4 0°; C6-C7-C8-C9 113°; C7-C8-C9-O10 -70°; C8-C9-O10-C11 178°; C9-O10-C11-C12 179°, 0.00
2: C1-O2-C3-C4 -3°; C6-C7-C8-C9 -93°; C7-C8-C9-O10 -65°; C8-C9-O10-C11 179°; C9-O10-C11-C12 0°, 5.50
3: C1-O2-C3-C4 0°; C6-C7-C8-C9 -113°; C7-C8-C9-O10 61°; C8-C9-O10-C11 -177°; C9-O10-C11-C12 -3°, 5.64
4: C1-O2-C3-C4 0°; C6-C7-C8-C9 -107°; C7-C8-C9-O10 177°; C8-C9-O10-C11 173°; C9-O10-C11-C12 7°, 6.95
5: C1-O2-C3-C4 0°; C6-C7-C8-C9 127°; C7-C8-C9-O10 -64°; C8-C9-O10-C11 -180°; C9-O10-C11-C12 180°, 8.31

COc1cc(COCN)cc(/C(=N/O)C(C)=O)c1:

1: C1-O2-C3-C4 180°; C4-C5-C6-O7 -39°; C5-C6-O7-C8 -71°; C6-O7-C8-N9 -178°; O7-C8-N9-H27 57°, 0.00
2: C1-O2-C3-C4 -179°; C4-C5-C6-O7 141°; C5-C6-O7-C8 -70°; C6-O7-C8-N9 -177°; O7-C8-N9-H27 -61°, 0.28
3: C1-O2-C3-C4 -1°; C4-C5-C6-O7 -47°; C5-C6-O7-C8 -70°; C6-O7-C8-N9 180°; O7-C8-N9-H27 58°, 0.76
4: C1-O2-C3-C4 -180°; C4-C5-C6-O7 130°; C5-C6-O7-C8 175°; C6-O7-C8-N9 180°; O7-C8-N9-H27 -60°, 0.83
5: C1-O2-C3-C4 0°; C4-C5-C6-O7 58°; C5-C6-O7-C8 75°; C6-O7-C8-N9 -84°; O7-C8-N9-H27 -56°, 2.89

COc1cc(COCN)cc(/C(=N\O)C(C)=O)c1:

1: C1-O2-C3-C4 -180°; C4-C5-C6-O7 -148°; C5-C6-O7-C8 71°; C6-O7-C8-N9 -155°; O7-C8-N9-H27 66°, 0.00
2: C1-O2-C3-C4 -179°; C4-C5-C6-O7 -143°; C5-C6-O7-C8 70°; C6-O7-C8-N9 -179°; O7-C8-N9-H27 -57°, 1.93
3: C1-O2-C3-C4 -177°; C4-C5-C6-O7 -75°; C5-C6-O7-C8 -76°; C6-O7-C8-N9 86°; O7-C8-N9-H27 -67°, 2.13
4: C1-O2-C3-C4 -179°; C4-C5-C6-O7 51°; C5-C6-O7-C8 69°; C6-O7-C8-N9 178°; O7-C8-N9-H27 -57°, 3.49
5: C1-O2-C3-C4 1°; C4-C5-C6-O7 -40°; C5-C6-O7-C8 177°; C6-O7-C8-N9 177°; O7-C8-N9-H27 -59°, 6.40

N#Cc1ccccc1/C=C/[N+](=O)[O-]:

1: C7-C8-C9-C10 -17°; C9-C10-N11-O12 0°, 0.00
2: C7-C8-C9-C10 180°; C9-C10-N11-O12 -179°, 0.83

C[C@H](N)C1CCC1:

1: C1-C2-N3-H12 61°; C1-C2-C4-C5 -173°, 0.00
2: C1-C2-N3-H12 56°; C1-C2-C4-C5 -170°, 2.85
3: C1-C2-N3-H12 -61°; C1-C2-C4-C5 175°, 4.79
4: C1-C2-N3-H12 -64°; C1-C2-C4-C5 -53°, 8.08